Enthalpies of homolysis of COP(=O)(OC)c1ccc(CO)cc1 (computed, isolated molecules, 298.15 K, ±0.6 kcal/mol):

bond	radicals formed	enthalpy of homolysis (kcal/mol)
C-H	COP(=O)(OC)c1c[c]c(CO)cc1 + hydrogen atom, [H]	113.2
C-H	COP(=O)(OC)c1[c]cc(CO)cc1 + hydrogen atom, [H]	113.1
O-P	methoxy radical, C[O] + CO[P](=O)c1ccc(CO)cc1	109.4
O-H	COP(=O)(OC)c1ccc(C[O])cc1 + hydrogen atom, [H]	105.1
C-P	CO[P](=O)OC + OCc1cc[c]cc1	103.8
C-H	[CH2]OP(=O)(OC)c1ccc(CO)cc1 + hydrogen atom, [H]	100.0
C-C	COP(=O)(OC)c1cc[c]cc1 + [CH2]O	99.1
C-O	methyl radical, [CH3] + COP([O])(=O)c1ccc(CO)cc1	90.5
C-H	COP(=O)(OC)c1ccc([CH]O)cc1 + hydrogen atom, [H]	82.3
C-O	[CH2]c1ccc(P(=O)(OC)OC)cc1 + hydroxyl radical, [OH]	81.0